Conformers of CS[C@H]([C@H]1[C@H](S)CS[C@H](Cl)[C@]1(N)NO)[C@H](O)F (computed, gas phase, atoms numbered as in the SMILES, hydrogens last, ±0.4 kJ/mol)

conformer: shape | energy above the lowest (kJ/mol)
1: C1-S2-C3-C4 -138°; S2-C3-C4-C5 166°; C4-C5-S6-H24 -174°; C9-C11-N12-H28 177°; C9-C11-N13-O14 49°; C3 on C4 equatorial; S6 on C5 equatorial; Cl10 on C9 axial; N12 on C11 axial; N13 on C11 equatorial; hydrogen bond N12-H···O16 2.02 Å | 0.00
2: C1-S2-C3-C4 67°; S2-C3-C4-C5 115°; C4-C5-S6-H24 -49°; C9-C11-N12-H28 41°; C9-C11-N13-O14 63°; C3 on C4 equatorial; S6 on C5 equatorial; Cl10 on C9 axial; N12 on C11 axial; N13 on C11 equatorial; hydrogen bond O16-H···N12 1.75 Å | 3.29
3: C1-S2-C3-C4 -118°; S2-C3-C4-C5 -16°; C4-C5-S6-H24 -59°; C9-C11-N12-H28 47°; C9-C11-N13-O14 51°; C3 on C4 equatorial; S6 on C5 equatorial; Cl10 on C9 axial; N12 on C11 axial; N13 on C11 equatorial | 8.13
4: C1-S2-C3-C4 -80°; S2-C3-C4-C5 150°; C4-C5-S6-H24 84°; C9-C11-N12-H28 37°; C9-C11-N13-O14 50°; C3 on C4 equatorial; S6 on C5 equatorial; Cl10 on C9 axial; N12 on C11 axial; N13 on C11 equatorial | 17.01
5: C1-S2-C3-C4 -151°; S2-C3-C4-C5 -52°; C4-C5-S6-H24 74°; C9-C11-N12-H28 -179°; C9-C11-N13-O14 88° | 30.82